Computed effects of one substituent (gas phase, 298.15 K, ±0.6 kcal/mol):

**Bond dissociation enthalpy**

substituent: molecule, product, bond dissociation enthalpy (kcal/mol)
H: CNS(=O)(=O)c1cccc(C#N)c1, CNS(=O)(=O)c1c[c]cc(C#N)c1 + [H], 113.2
hydroxymethyl: N#Cc1cccc(S(=O)(=O)NCCO)c1, N#Cc1c[c]cc(S(=O)(=O)NCCO)c1 + [H], 113.5
dimethylamino: CN(C)CNS(=O)(=O)c1cccc(C#N)c1, CN(C)CNS(=O)(=O)c1c[c]cc(C#N)c1 + [H], 113.7
aminomethyl: N#Cc1cccc(S(=O)(=O)NCCN)c1, N#Cc1c[c]cc(S(=O)(=O)NCCN)c1 + [H], 113.7
acetamido: CC(=O)NCNS(=O)(=O)c1cccc(C#N)c1, CC(=O)NCNS(=O)(=O)c1c[c]cc(C#N)c1 + [H], 113.7
isopropyl: CC(C)CNS(=O)(=O)c1cccc(C#N)c1, CC(C)CNS(=O)(=O)c1c[c]cc(C#N)c1 + [H], 113.8
tert-butyl: CC(C)(C)CNS(=O)(=O)c1cccc(C#N)c1, CC(C)(C)CNS(=O)(=O)c1c[c]cc(C#N)c1 + [H], 113.8
amino: N#Cc1cccc(S(=O)(=O)NCN)c1, N#Cc1c[c]cc(S(=O)(=O)NCN)c1 + [H], 113.8
ethyl: CCCNS(=O)(=O)c1cccc(C#N)c1, CCCNS(=O)(=O)c1c[c]cc(C#N)c1 + [H], 113.8
methyl: CCNS(=O)(=O)c1cccc(C#N)c1, CCNS(=O)(=O)c1c[c]cc(C#N)c1 + [H], 113.8
methoxy: COCNS(=O)(=O)c1cccc(C#N)c1, COCNS(=O)(=O)c1c[c]cc(C#N)c1 + [H], 113.8
cyclopropyl: N#Cc1cccc(S(=O)(=O)NCC2CC2)c1, N#Cc1c[c]cc(S(=O)(=O)NCC2CC2)c1 + [H], 113.8
vinyl: C=CCNS(=O)(=O)c1cccc(C#N)c1, C=CCNS(=O)(=O)c1c[c]cc(C#N)c1 + [H], 113.8
methylthio: CSCNS(=O)(=O)c1cccc(C#N)c1, CSCNS(=O)(=O)c1c[c]cc(C#N)c1 + [H], 113.9
ethynyl: C#CCNS(=O)(=O)c1cccc(C#N)c1, C#CCNS(=O)(=O)c1c[c]cc(C#N)c1 + [H], 113.9
mercapto: N#Cc1cccc(S(=O)(=O)NCS)c1, N#Cc1c[c]cc(S(=O)(=O)NCS)c1 + [H], 113.9
acetyl: CC(=O)CNS(=O)(=O)c1cccc(C#N)c1, CC(=O)CNS(=O)(=O)c1c[c]cc(C#N)c1 + [H], 113.9
carbamoyl: N#Cc1cccc(S(=O)(=O)NCC(N)=O)c1, N#Cc1c[c]cc(S(=O)(=O)NCC(N)=O)c1 + [H], 113.9
methoxycarbonyl: COC(=O)CNS(=O)(=O)c1cccc(C#N)c1, COC(=O)CNS(=O)(=O)c1c[c]cc(C#N)c1 + [H], 113.9
carboxy: N#Cc1cccc(S(=O)(=O)NCC(=O)O)c1, N#Cc1c[c]cc(S(=O)(=O)NCC(=O)O)c1 + [H], 114.0
formyl: N#Cc1cccc(S(=O)(=O)NCC=O)c1, N#Cc1c[c]cc(S(=O)(=O)NCC=O)c1 + [H], 114.0
trifluoromethyl: N#Cc1cccc(S(=O)(=O)NCC(F)(F)F)c1, N#Cc1c[c]cc(S(=O)(=O)NCC(F)(F)F)c1 + [H], 114.0
hydroxy: N#Cc1cccc(S(=O)(=O)NCO)c1, N#Cc1c[c]cc(S(=O)(=O)NCO)c1 + [H], 114.0
acetoxy: CC(=O)OCNS(=O)(=O)c1cccc(C#N)c1, CC(=O)OCNS(=O)(=O)c1c[c]cc(C#N)c1 + [H], 114.0
chloro: N#Cc1cccc(S(=O)(=O)NCCl)c1, N#Cc1c[c]cc(S(=O)(=O)NCCl)c1 + [H], 114.0
bromo: N#Cc1cccc(S(=O)(=O)NCBr)c1, N#Cc1c[c]cc(S(=O)(=O)NCBr)c1 + [H], 114.0
fluoro: N#Cc1cccc(S(=O)(=O)NCF)c1, N#Cc1c[c]cc(S(=O)(=O)NCF)c1 + [H], 114.0
cyano: N#CCNS(=O)(=O)c1cccc(C#N)c1, N#CCNS(=O)(=O)c1c[c]cc(C#N)c1 + [H], 114.1
methylsulfonyl: CS(=O)(=O)CNS(=O)(=O)c1cccc(C#N)c1, CS(=O)(=O)CNS(=O)(=O)c1c[c]cc(C#N)c1 + [H], 114.1
nitro: N#Cc1cccc(S(=O)(=O)NC[N+](=O)[O-])c1, N#Cc1c[c]cc(S(=O)(=O)NC[N+](=O)[O-])c1 + [H], 114.3

**Deprotonation enthalpy**

substituent: molecule, product, deprotonation enthalpy (kcal/mol)
methylsulfonyl: CS(=O)(=O)CNS(=O)(=O)C[N+](=O)[O-], CS(=O)(=O)C[N-]S(=O)(=O)C[N+](=O)[O-], 317.8
nitro: O=[N+]([O-])CNS(=O)(=O)C[N+](=O)[O-], O=[N+]([O-])C[N-]S(=O)(=O)C[N+](=O)[O-], 318.0
carboxy: O=C(O)CNS(=O)(=O)C[N+](=O)[O-], O=C(O)C[N-]S(=O)(=O)C[N+](=O)[O-], 319.4
cyano: N#CCNS(=O)(=O)C[N+](=O)[O-], N#CC[N-]S(=O)(=O)C[N+](=O)[O-], 321.4
chloro: O=[N+]([O-])CS(=O)(=O)NCCl, O=[N+]([O-])CS(=O)(=O)[N-]CCl, 321.8
trifluoromethyl: O=[N+]([O-])CS(=O)(=O)NCC(F)(F)F, O=[N+]([O-])CS(=O)(=O)[N-]CC(F)(F)F, 323.3
carbamoyl: NC(=O)CNS(=O)(=O)C[N+](=O)[O-], NC(=O)C[N-]S(=O)(=O)C[N+](=O)[O-], 323.4
mercapto: O=[N+]([O-])CS(=O)(=O)NCS, O=[N+]([O-])CS(=O)(=O)[N-]CS, 325.7
fluoro: O=[N+]([O-])CS(=O)(=O)NCF, O=[N+]([O-])CS(=O)(=O)[N-]CF, 325.8
acetoxy: CC(=O)OCNS(=O)(=O)C[N+](=O)[O-], CC(=O)OC[N-]S(=O)(=O)C[N+](=O)[O-], 326.0
formyl: O=CCNS(=O)(=O)C[N+](=O)[O-], O=CC[N-]S(=O)(=O)C[N+](=O)[O-], 326.2
acetamido: CC(=O)NCNS(=O)(=O)C[N+](=O)[O-], CC(=O)NC[N-]S(=O)(=O)C[N+](=O)[O-], 326.3
hydroxy: O=[N+]([O-])CS(=O)(=O)NCO, O=[N+]([O-])CS(=O)(=O)[N-]CO, 326.9
methylthio: CSCNS(=O)(=O)C[N+](=O)[O-], CSC[N-]S(=O)(=O)C[N+](=O)[O-], 328.3
hydroxymethyl: O=[N+]([O-])CS(=O)(=O)NCCO, O=[N+]([O-])CS(=O)(=O)[N-]CCO, 328.5
methoxycarbonyl: COC(=O)CNS(=O)(=O)C[N+](=O)[O-], COC(=O)C[N-]S(=O)(=O)C[N+](=O)[O-], 329.5
ethynyl: C#CCNS(=O)(=O)C[N+](=O)[O-], C#CC[N-]S(=O)(=O)C[N+](=O)[O-], 330.2
methoxy: COCNS(=O)(=O)C[N+](=O)[O-], COC[N-]S(=O)(=O)C[N+](=O)[O-], 330.4
amino: NCNS(=O)(=O)C[N+](=O)[O-], NC[N-]S(=O)(=O)C[N+](=O)[O-], 331.4
aminomethyl: NCCNS(=O)(=O)C[N+](=O)[O-], NCC[N-]S(=O)(=O)C[N+](=O)[O-], 331.5
phenyl: O=[N+]([O-])CS(=O)(=O)NCc1ccccc1, O=[N+]([O-])CS(=O)(=O)[N-]Cc1ccccc1, 331.7
acetyl: CC(=O)CNS(=O)(=O)C[N+](=O)[O-], CC(=O)C[N-]S(=O)(=O)C[N+](=O)[O-], 332.2
tert-butyl: CC(C)(C)CNS(=O)(=O)C[N+](=O)[O-], CC(C)(C)C[N-]S(=O)(=O)C[N+](=O)[O-], 332.2
vinyl: C=CCNS(=O)(=O)C[N+](=O)[O-], C=CC[N-]S(=O)(=O)C[N+](=O)[O-], 332.5
isopropyl: CC(C)CNS(=O)(=O)C[N+](=O)[O-], CC(C)C[N-]S(=O)(=O)C[N+](=O)[O-], 333.0
dimethylamino: CN(C)CNS(=O)(=O)C[N+](=O)[O-], CN(C)C[N-]S(=O)(=O)C[N+](=O)[O-], 333.1
cyclopropyl: O=[N+]([O-])CS(=O)(=O)NCC1CC1, O=[N+]([O-])CS(=O)(=O)[N-]CC1CC1, 333.3
ethyl: CCCNS(=O)(=O)C[N+](=O)[O-], CCC[N-]S(=O)(=O)C[N+](=O)[O-], 333.4
benzyl: O=[N+]([O-])CS(=O)(=O)NCCc1ccccc1, O=[N+]([O-])CS(=O)(=O)[N-]CCc1ccccc1, 333.9
methyl: CCNS(=O)(=O)C[N+](=O)[O-], CC[N-]S(=O)(=O)C[N+](=O)[O-], 334.3
H: CNS(=O)(=O)C[N+](=O)[O-], C[N-]S(=O)(=O)C[N+](=O)[O-], 334.5

**Proton affinity**

substituent: molecule, product, proton affinity (kcal/mol)
difluoromethyl: O=C(O)N(Cc1ccccc1)C(F)F, OC(=[OH+])N(Cc1ccccc1)C(F)F, 201.9
chloro: O=C(O)N(Cl)Cc1ccccc1, OC(=[OH+])N(Cl)Cc1ccccc1, 203.3
H: O=C(O)NCc1ccccc1, OC(=[OH+])NCc1ccccc1, 208.6
4-fluorophenyl: O=C(O)N(Cc1ccccc1)c1ccc(F)cc1, OC(=[OH+])N(Cc1ccccc1)c1ccc(F)cc1, 211.7
trimethylsilyl: C[Si](C)(C)N(Cc1ccccc1)C(=O)O, C[Si](C)(C)N(Cc1ccccc1)C(O)=[OH+], 215.1
2-oxopropyl: CC(=O)CN(Cc1ccccc1)C(=O)O, CC(=O)CN(Cc1ccccc1)C(O)=[OH+], 217.4